Conformers of O=C(Br)/C=C/[C@H](O)CC(=O)O, calculated (gas phase, atoms numbered as in the SMILES, hydrogens last, ±0.4 kJ/mol):

| conformer | shape | relative energy (kJ/mol) |
| --- | --- | --- |
| 1 | O1-C2-C4-C5 0°; C4-C5-C6-O7 0°; C5-C6-O7-H15 177°; C5-C6-C8-C9 -177°; C6-C8-C9-O10 -12°; hydrogen bond O7-H···O10 2.07 Å | 0.00 |
| 2 | O1-C2-C4-C5 -180°; C4-C5-C6-O7 0°; C5-C6-O7-H15 -74°; C5-C6-C8-C9 68°; C6-C8-C9-O10 25°; hydrogen bond O7-H···O10 1.99 Å | 2.39 |
| 3 | O1-C2-C4-C5 -178°; C4-C5-C6-O7 -132°; C5-C6-O7-H15 178°; C5-C6-C8-C9 179°; C6-C8-C9-O10 -9°; hydrogen bond O7-H···O10 2.08 Å | 5.35 |
| 4 | O1-C2-C4-C5 2°; C4-C5-C6-O7 -134°; C5-C6-O7-H15 178°; C5-C6-C8-C9 179°; C6-C8-C9-O10 -7°; hydrogen bond O7-H···O10 2.09 Å | 6.93 |
| 5 | O1-C2-C4-C5 -177°; C4-C5-C6-O7 1°; C5-C6-O7-H15 -77°; C5-C6-C8-C9 56°; C6-C8-C9-O10 -128° | 10.99 |